Electron affinities of radicals (computed, isolated molecules, 298.15 K, ±0.5 kcal/mol):

{"radical": "[CH2]C(=O)CC(O)c1ccccc1", "anion": "[CH2-]C(=O)CC(O)c1ccccc1", "electron_affinity_kcal_per_mol": 56.6}
{"radical": "CC(=O)[CH]C(O)c1ccccc1", "anion": "CC(=O)[CH-]C(O)c1ccccc1", "electron_affinity_kcal_per_mol": 55.0}
{"radical": "CC(=O)CC([O])c1ccccc1", "anion": "CC(=O)CC([O-])c1ccccc1", "electron_affinity_kcal_per_mol": 63.4}
{"radical": "C=C[N]Nc1cc2c(c(C=NO)c1C)CC2", "anion": "C=C[N-]Nc1cc2c(c(C=NO)c1C)CC2", "electron_affinity_kcal_per_mol": 33.1}
{"radical": "C=CN[N]c1cc2c(c(C=NO)c1C)CC2", "anion": "C=CN[N-]c1cc2c(c(C=NO)c1C)CC2", "electron_affinity_kcal_per_mol": 35.4}
{"radical": "C=CNNc1cc2c(c(C=N[O])c1C)CC2", "anion": "C=CNNc1cc2c(c(C=N[O-])c1C)CC2", "electron_affinity_kcal_per_mol": 44.4}
{"radical": "[C]#CCOC=O", "anion": "[C-]#CCOC=O", "electron_affinity_kcal_per_mol": 80.3}
{"radical": "[NH]C1CN(Br)CCO1", "anion": "[NH-]C1CN(Br)CCO1", "electron_affinity_kcal_per_mol": 38.4}